Deprotonation enthalpies (computed, isolated molecules, 298.15 K, machine-learned potential, ±2 kJ/mol)

CSCNC(=O)CC(=O)O:

{"ion_formed": "CSCNC(=O)CC(=O)[O-]", "atom": "O", "deprotonation_enthalpy_kj_per_mol": 1371}
{"ion_formed": "CSC[N-]C(=O)CC(=O)O", "atom": "N", "deprotonation_enthalpy_kj_per_mol": 1392}
{"ion_formed": "CSCNC(=O)[CH-]C(=O)O", "atom": "C", "deprotonation_enthalpy_kj_per_mol": 1402}

FC(F)(F)c1ccc2nc[nH]c2c1:

{"ion_formed": "FC(F)(F)c1ccc2nc[n-]c2c1", "atom": "N", "deprotonation_enthalpy_kj_per_mol": 1387}

Oc1ccc(-c2ccccc2)cn1:

{"ion_formed": "[O-]c1ccc(-c2ccccc2)cn1", "atom": "O", "deprotonation_enthalpy_kj_per_mol": 1435}

CC#CC=NOC(=O)COC(C)=O:

{"ion_formed": "CC#CC=NOC(=O)[CH-]OC(C)=O", "atom": "C", "deprotonation_enthalpy_kj_per_mol": 1499}
{"ion_formed": "[CH2-]C(=O)OCC(=O)ON=CC#CC", "atom": "C", "deprotonation_enthalpy_kj_per_mol": 1517}

CC(C)(C[N+](=O)[O-])C(F)(F)F:

{"ion_formed": "CC(C)([CH-][N+](=O)[O-])C(F)(F)F", "atom": "C", "deprotonation_enthalpy_kj_per_mol": 1452}